**Calculated proton affinities (gas phase, 298.15 K, ±2 kJ/mol)**

FC(F)C1CCC1Oc1ccccc1

ion formed: atom | proton affinity (kJ/mol)
- FC(F)C1CCC1[OH+]c1ccccc1: O | 809

FC1CCC1c1ccncc1

- FC1CCC1c1cc[nH+]cc1: N | 947